Conformers (computed, isolated molecules, atoms numbered as in the SMILES, hydrogens last, from a machine-learned potential, ±0.1 kcal/mol):

**COC(=O)N(C(C)=O)[C@](O)(Oc1ccc[nH]1)c1ccccc1**

conformer	shape	relative energy (kcal/mol)
1	C1-O2-C3-O4 -14°; O2-C3-N5-C6 134°; C3-N5-C6-C7 -4°; C3-N5-C9-O10 -153°; N5-C9-O10-H29 -37°; hydrogen bond O10-H···O8 1.69 Å	0.00
2	C1-O2-C3-O4 0°; O2-C3-N5-C6 55°; C3-N5-C6-C7 3°; C3-N5-C9-O10 143°; N5-C9-O10-H29 46°; hydrogen bond O10-H···O8 1.71 Å; hydrogen bond N16-H···O10 2.15 Å	0.84
3	C1-O2-C3-O4 9°; O2-C3-N5-C6 -116°; C3-N5-C6-C7 6°; C3-N5-C9-O10 -145°; N5-C9-O10-H29 -50°; hydrogen bond O10-H···O8 1.81 Å	2.48
4	C1-O2-C3-O4 0°; O2-C3-N5-C6 2°; C3-N5-C6-C7 79°; C3-N5-C9-O10 -52°; N5-C9-O10-H29 58°; hydrogen bond O10-H···O4 1.93 Å	2.89
5	C1-O2-C3-O4 -3°; O2-C3-N5-C6 -173°; C3-N5-C6-C7 -58°; C3-N5-C9-O10 54°; N5-C9-O10-H29 -55°	5.99

**OB(O)[C@H]1CCC[C@H]2CCN[C@H]21**

conformer	shape	relative energy (kcal/mol)
1	H13-O1-B2-O3 -177°; O1-B2-O3-H14 -179°; O1-B2-C4-C5 -107°; B2 on C4 equatorial; C9 on C8 equatorial; N11 on C12 axial; hydrogen bond O1-H···N11 1.90 Å	0.00
2	H13-O1-B2-O3 180°; O1-B2-O3-H14 177°; O1-B2-C4-C5 102°; B2 on C4 equatorial; C9 on C8 equatorial; N11 on C12 axial; hydrogen bond O3-H···N11 1.99 Å	2.10
3	H13-O1-B2-O3 -180°; O1-B2-O3-H14 -4°; O1-B2-C4-C5 -7°; B2 on C4 equatorial; C9 on C8 equatorial; N11 on C12 axial	2.77
4	H13-O1-B2-O3 1°; O1-B2-O3-H14 1°; O1-B2-C4-C5 -147°; B2 on C4 equatorial; C9 on C8 equatorial; N11 on C12 axial	4.75
5	H13-O1-B2-O3 3°; O1-B2-O3-H14 -6°; O1-B2-C4-C5 -14°; B2 on C4 equatorial; C9 on C8 equatorial; N11 on C12 axial	4.90

**OB(O)[C@H]1CCC[C@H]2CCN[C@@H]21**

conformer	shape	relative energy (kcal/mol)
1	H13-O1-B2-O3 180°; O1-B2-O3-H14 -1°; O1-B2-C4-C5 -146°; B2 on C4 equatorial; C9 on C8 equatorial; N11 on C12 equatorial; hydrogen bond O1-H···N11 1.94 Å	0.00
2	H13-O1-B2-O3 180°; O1-B2-O3-H14 -177°; O1-B2-C4-C5 7°; B2 on C4 equatorial; C9 on C8 equatorial; N11 on C12 equatorial; hydrogen bond O3-H···N11 2.06 Å	4.63
3	H13-O1-B2-O3 0°; O1-B2-O3-H14 0°; O1-B2-C4-C5 64°; B2 on C4 equatorial; C9 on C8 equatorial; N11 on C12 equatorial	8.04
4	H13-O1-B2-O3 3°; O1-B2-O3-H14 -3°; O1-B2-C4-C5 -50°; B2 on C4 equatorial; C9 on C8 equatorial; N11 on C12 equatorial	8.33

**OB(O)[C@H]1CCC[C@@H]2CCN[C@H]21**

conformer	shape	relative energy (kcal/mol)
1	H13-O1-B2-O3 180°; O1-B2-O3-H14 -1°; O1-B2-C4-C5 -144°; hydrogen bond O1-H···N11 1.77 Å	0.00
2	H13-O1-B2-O3 -5°; O1-B2-O3-H14 -179°; O1-B2-C4-C5 147°	5.79
3	H13-O1-B2-O3 0°; O1-B2-O3-H14 -178°; O1-B2-C4-C5 -78°; hydrogen bond N11-H···O1 2.28 Å	6.25
4	H13-O1-B2-O3 -175°; O1-B2-O3-H14 -180°; O1-B2-C4-C5 -170°; hydrogen bond O1-H···N11 2.07 Å	6.34
5	H13-O1-B2-O3 7°; O1-B2-O3-H14 -6°; O1-B2-C4-C5 -36°	7.70

**OB(O)[C@H]1CCC[C@@H]2CCN[C@@H]21**

conformer	shape	relative energy (kcal/mol)
1	H13-O1-B2-O3 -1°; O1-B2-O3-H14 -179°; O1-B2-C4-C5 17°; B2 on C4 equatorial; C9 on C8 axial; N11 on C12 equatorial; hydrogen bond O3-H···N11 1.89 Å	0.00
2	H13-O1-B2-O3 180°; O1-B2-O3-H14 1°; O1-B2-C4-C5 37°; B2 on C4 axial; C9 on C8 equatorial; N11 on C12 axial	6.85
3	H13-O1-B2-O3 2°; O1-B2-O3-H14 -1°; O1-B2-C4-C5 -149°; B2 on C4 axial; C9 on C8 equatorial; N11 on C12 axial	9.38
4	H13-O1-B2-O3 177°; O1-B2-O3-H14 180°; O1-B2-C4-C5 145°; B2 on C4 equatorial; C9 on C8 axial; N11 on C12 equatorial	9.54